## Enthalpies of homolysis of OCC1CCCC1 (calculated, gas phase, 298.15 K, ±1.8 kJ/mol)

{"bond": "O-H", "radicals_formed": "[O]CC1CCCC1 + [H]", "enthalpy_of_homolysis_kj_per_mol": 437.0}
{"bond": "C-H", "radicals_formed": "OCC1[CH]CCC1 + [H]", "enthalpy_of_homolysis_kj_per_mol": 403.0}
{"bond": "C-H", "radicals_formed": "OCC1C[CH]CC1 + [H]", "enthalpy_of_homolysis_kj_per_mol": 402.4}
{"bond": "C-H", "radicals_formed": "OC[C]1CCCC1 + [H]", "enthalpy_of_homolysis_kj_per_mol": 398.5}
{"bond": "C-H", "radicals_formed": "O[CH]C1CCCC1 + [H]", "enthalpy_of_homolysis_kj_per_mol": 397.9}
{"bond": "C-O", "radicals_formed": "[OH] + [CH2]C1CCCC1", "enthalpy_of_homolysis_kj_per_mol": 392.7}
{"bond": "C-C", "radicals_formed": "[CH2]O + [CH]1CCCC1", "enthalpy_of_homolysis_kj_per_mol": 346.7}